**Computed bonds broken and formed (isolated molecules, 298.15 K, bond dissociation enthalpies in kcal/mol, ±0.6 kcal/mol)**

C=Cc1cccc(C=CCCl)c1 + F (hydrogen fluoride) -> FC=CCCl + C=Cc1ccccc1 (styrene); broken C-C in C=Cc1cccc(C=CCCl)c1 117.2, F-H in F (hydrogen fluoride) 136.3; formed C-F in FC=CCCl 124.0, C-H in C=Cc1ccccc1 (styrene) 112.5; ΔH 253.5 - 236.5 = 17.0 kcal/mol

C=Cc1cccc(C=CCNC(C)=O)c1 + [H][H] (hydrogen) -> CC(=O)NCC=Cc1ccccc1 + C=C (ethylene); broken C-C in C=Cc1cccc(C=CCNC(C)=O)c1 115.8, H-H in [H][H] (hydrogen) 104.1; formed C-H in CC(=O)NCC=Cc1ccccc1 112.6, C-H in C=C (ethylene) 110.5; ΔH 219.9 - 223.1 = -3.2 kcal/mol

C=Cc1cccc(C=CCSC)c1 + Br (hydrogen bromide) -> C=CBr + CSCC=Cc1ccccc1; broken C-C in C=Cc1cccc(C=CCSC)c1 115.7, Br-H in Br (hydrogen bromide) 87.2; formed C-Br in C=CBr 79.8, C-H in CSCC=Cc1ccccc1 112.5; ΔH 202.9 - 192.3 = 10.6 kcal/mol

C=Cc1cccc(C=CCc2ccccc2)c1 + ClCl (chlorine) -> C=Cc1cccc(C=CC(Cl)c2ccccc2)c1 + Cl (hydrogen chloride); broken C-H in C=Cc1cccc(C=CCc2ccccc2)c1 78.0, Cl-Cl in ClCl (chlorine) 57.8; formed C-Cl in C=Cc1cccc(C=CC(Cl)c2ccccc2)c1 61.8, H-Cl in Cl (hydrogen chloride) 103.0; ΔH 135.8 - 164.8 = -29.0 kcal/mol